## Bond dissociation enthalpies, computed (isolated molecules, 298.15 K, some bonds left out, from a machine-learned potential, ±0.5 kcal/mol)

### C=COCC(=C)Cl

bond,radicals formed,bond dissociation enthalpy (kcal/mol)
C-O,[CH]=C + C=C(Cl)C[O],100.5
C-O,C=C[O] + [CH2]C(=C)Cl,51.6
C-C,[CH2]OC=C + C=[C]Cl,98.0
C-Cl,C=[C]COC=C + [Cl],94.9
C-H,[CH]=COCC(=C)Cl + [H],113.0
C-H,C=[C]OCC(=C)Cl + [H],110.2
C-H,C=CO[CH]C(=C)Cl + [H],85.4
C-H,[CH]=C(Cl)COC=C + [H],113.6

### C=COCC(=C)F

bond,radicals formed,bond dissociation enthalpy (kcal/mol)
C-O,[CH]=C + C=C(F)C[O],100.8
C-O,C=C[O] + [CH2]C(=C)F,50.4
C-C,[CH2]OC=C + C=[C]F,102.0
C-F,C=[C]COC=C + [F],124.5
C-H,[CH]=COCC(=C)F + [H],113.4
C-H,C=[C]OCC(=C)F + [H],110.5
C-H,C=CO[CH]C(=C)F + [H],85.9
C-H,[CH]=C(F)COC=C + [H],115.5

### C=COCC(=C)NC(C)=O

bond,radicals formed,bond dissociation enthalpy (kcal/mol)
C-O,[CH]=C + C=C(C[O])NC(C)=O,99.9
C-O,C=C[O] + [CH2]C(=C)NC(C)=O,53.6
C-C,[CH2]OC=C + C=[C]NC(C)=O,97.5
C-N,C=[C]COC=C + CC([NH])=O,109.0
C-N,C=COCC(=C)[NH] + C[C]=O,81.9
C-C,C=COCC(=C)N[C]=O + [CH3],88.0
C-H,[CH]=COCC(=C)NC(C)=O + [H],112.9
C-H,C=[C]OCC(=C)NC(C)=O + [H],110.1
C-H,C=CO[CH]C(=C)NC(C)=O + [H],86.0
C-H,[CH]=C(COC=C)NC(C)=O + [H],113.1
N-H,C=COCC(=C)[N]C(C)=O + [H],95.9
C-H,[CH2]C(=O)NC(=C)COC=C + [H],97.8

### C=COCC(=C)O

bond,radicals formed,bond dissociation enthalpy (kcal/mol)
C-O,[CH]=C + C=C(O)C[O],99.6
C-O,C=C[O] + [CH2]C(=C)O,52.5
C-C,[CH2]OC=C + C=[C]O,99.4
C-O,C=[C]COC=C + [OH],110.6
C-H,[CH]=COCC(=C)O + [H],113.0
C-H,C=[C]OCC(=C)O + [H],110.4
C-H,C=CO[CH]C(=C)O + [H],85.2
C-H,[CH]=C(O)COC=C + [H],115.3
O-H,C=COCC(=C)[O] + [H],84.6

### C=COCC(=C)OC(C)=O

bond,radicals formed,bond dissociation enthalpy (kcal/mol)
C-O,[CH]=C + C=C(C[O])OC(C)=O,100.8
C-O,C=C[O] + [CH2]C(=C)OC(C)=O,51.9
C-C,[CH2]OC=C + C=[C]OC(C)=O,100.2
C-O,C=[C]COC=C + CC([O])=O,98.4
C-O,C=COCC(=C)[O] + C[C]=O,72.5
C-C,C=COCC(=C)O[C]=O + [CH3],93.8
C-H,[CH]=COCC(=C)OC(C)=O + [H],113.5
C-H,C=[C]OCC(=C)OC(C)=O + [H],110.2
C-H,[CH]=C(COC=C)OC(C)=O + [H],115.4
C-H,[CH2]C(=O)OC(=C)COC=C + [H],98.5

### C=COCC(=C)OC(F)(F)F

bond,radicals formed,bond dissociation enthalpy (kcal/mol)
C-O,[CH]=C + C=C(C[O])OC(F)(F)F,100.6
C-O,C=C[O] + [CH2]C(=C)OC(F)(F)F,51.8
C-C,[CH2]OC=C + C=[C]OC(F)(F)F,100.3
C-O,C=[C]COC=C + [O]C(F)(F)F,108.5
C-O,C=COCC(=C)[O] + F[C](F)F,77.7
C-F,C=COCC(=C)O[C](F)F + [F],127.1
C-H,[CH]=COCC(=C)OC(F)(F)F + [H],113.4
C-H,C=[C]OCC(=C)OC(F)(F)F + [H],110.6
C-H,C=CO[CH]C(=C)OC(F)(F)F + [H],85.4
C-H,[CH]=C(COC=C)OC(F)(F)F + [H],114.5